# Computed conformers (isolated molecules, atoms numbered as in the SMILES, hydrogens last, ±0.004 eV)

## COCC(=O)[C@]1(O)C[C@@H](CO)[C@H](C#N)[C@H](CNc2nnon2)S1

conformer: shape | ΔE (eV)
1: C1-O2-C3-C4 -94°; O2-C3-C4-O5 156°; C3-C4-C6-O7 -34°; C4-C6-O7-H29 61°; C8-C9-C10-O11 60°; hydrogen bond O7-H···O2 1.98 Å | 0.000
2: C1-O2-C3-C4 -163°; O2-C3-C4-O5 -149°; C3-C4-C6-O7 -62°; C4-C6-O7-H29 52°; C8-C9-C10-O11 -173°; C4 on C6 equatorial; O7 on C6 axial; C10 on C9 axial; C13 on C12 axial; C16 on C15 equatorial; hydrogen bond O7-H···O2 1.85 Å | 0.043
3: C1-O2-C3-C4 79°; O2-C3-C4-O5 -10°; C3-C4-C6-O7 162°; C4-C6-O7-H29 24°; C8-C9-C10-O11 76°; hydrogen bond O7-H···O5 1.99 Å; hydrogen bond O11-H···O7 1.92 Å | 0.051
4: C1-O2-C3-C4 -168°; O2-C3-C4-O5 -160°; C3-C4-C6-O7 -55°; C4-C6-O7-H29 51°; C8-C9-C10-O11 67°; hydrogen bond O7-H···O2 1.82 Å | 0.078
5: C1-O2-C3-C4 -179°; O2-C3-C4-O5 1°; C3-C4-C6-O7 166°; C4-C6-O7-H29 23°; C8-C9-C10-O11 62°; hydrogen bond O7-H···O5 2.01 Å | 0.093

## C=C(C)C(=O)CC(=O)c1ccc(C#N)cc1

1: C1-C2-C4-O5 -178°; C2-C4-C6-C7 -74°; C4-C6-C7-O8 108°; C6-C7-C9-C10 2° | 0.000
2: C1-C2-C4-O5 -180°; C2-C4-C6-C7 72°; C4-C6-C7-O8 -110°; C6-C7-C9-C10 -180° | 0.000
3: C1-C2-C4-O5 180°; C2-C4-C6-C7 180°; C4-C6-C7-O8 106°; C6-C7-C9-C10 2° | 0.077

## OB(O)c1ccc2c(c1)CCCC2

1: H14-O1-B2-O3 0°; O1-B2-O3-H15 -1°; O1-B2-C4-C5 1° | 0.000
2: H14-O1-B2-O3 -179°; O1-B2-O3-H15 1°; O1-B2-C4-C5 -175° | 0.005
3: H14-O1-B2-O3 -175°; O1-B2-O3-H15 -175°; O1-B2-C4-C5 -154° | 0.005
4: H14-O1-B2-O3 0°; O1-B2-O3-H15 0°; O1-B2-C4-C5 -178° | 0.099